A relaxed molecule: calculated positions (Å); atoms in the order of the SMILES, hydrogens last

atom x y z
N1 0.020 0.752 3.527
C2 0.048 -0.052 2.312
C3 0.167 0.856 1.090
C4 0.068 0.056 -0.198
O5 -1.217 -0.540 -0.236
C6 -1.519 -1.303 -1.323
C7 -0.636 -1.567 -2.365
C8 -1.054 -2.370 -3.428
C9 -2.333 -2.902 -3.459
C10 -3.211 -2.627 -2.410
C11 -2.810 -1.834 -1.348
C12 1.440 1.648 1.109
C13 1.584 3.005 1.192
C14 2.944 3.426 1.203
C15 3.812 2.377 1.131
S16 2.985 0.878 1.051
H17 -0.115 0.163 4.337
H18 0.905 1.229 3.650
H19 -0.887 -0.605 2.242
H20 0.868 -0.782 2.282
H21 -0.659 1.570 1.119
H22 0.208 0.712 -1.061
H23 0.843 -0.719 -0.224
H24 0.366 -1.166 -2.364
H25 -0.363 -2.573 -4.234
H26 -2.646 -3.523 -4.284
H27 -4.212 -3.034 -2.420
H28 -3.477 -1.611 -0.528
H29 0.739 3.674 1.251
H30 3.259 4.456 1.262
H31 4.889 2.401 1.120

SMILES: NC[C@H](COc1ccccc1)c1cccs1